**Computed reaction enthalpies from bond strengths (gas phase, 298.15 K, bond dissociation enthalpies in kJ/mol, machine-learned potential, ±3 kJ/mol)**

NCc1cccc2ccc([N+](=O)[O-])cc12 + [H][H] (hydrogen) -> Cc1cccc2ccc([N+](=O)[O-])cc12 + N (ammonia): ΔH -83.7 kJ/mol
  broken: C-N in NCc1cccc2ccc([N+](=O)[O-])cc12 301.4, H-H in [H][H] (hydrogen) 435.4
  formed: C-H in Cc1cccc2ccc([N+](=O)[O-])cc12 371.9, N-H in N (ammonia) 448.6

C#Cc1cc(-c2ccc(OC)cc2)on1 + [H][H] (hydrogen) -> COc1ccccc1 (anisole) + C#Cc1ccon1: ΔH -0.3 kJ/mol
  broken: C-C in C#Cc1cc(-c2ccc(OC)cc2)on1 537.2, H-H in [H][H] (hydrogen) 435.4
  formed: C-H in COc1ccccc1 (anisole) 475.5, C-H in C#Cc1ccon1 497.4

Fc1ccc(C(F)F)o1 + [H][H] (hydrogen) -> FCc1ccc(F)o1 + F (hydrogen fluoride): ΔH -53.5 kJ/mol
  broken: C-F in Fc1ccc(C(F)F)o1 440.6, H-H in [H][H] (hydrogen) 435.4
  formed: C-H in FCc1ccc(F)o1 359.2, F-H in F (hydrogen fluoride) 570.3